Geometry, calculated (isolated molecules, Å, at the energy minimum)

33
C14H16O3
C 3.58 1.72 -2.94
O -4.57 0.30 1.08
O 0.09 -0.44 2.13
H -2.25 0.09 1.92
H -6.30 -0.63 0.40
H 3.07 -0.94 -2.75
C -1.33 -0.93 0.31
H 2.13 2.80 -0.91
H 3.05 -1.48 3.31
H 1.05 -0.26 3.87
H 2.47 -1.78 1.58
C 2.01 1.73 -0.97
C -2.35 -0.36 0.94
C 0.08 -1.01 0.83
H 0.37 -2.06 0.90
C -5.89 0.37 0.52
H 3.99 2.64 -2.52
H 4.41 1.09 -3.25
C 2.29 -1.36 2.56
C 1.02 -0.30 -0.13
C 2.54 -0.37 -2.00
C 1.19 -0.69 2.89
C 1.70 -1.02 -1.10
H 1.60 -2.10 -1.14
H 0.64 1.65 0.68
C -3.68 -0.34 0.30
H -6.48 0.93 1.24
H 3.02 1.99 -3.84
C 2.70 1.01 -1.95
C 1.17 1.08 -0.07
O -3.96 -0.82 -0.77
H -5.87 0.87 -0.44
H -1.49 -1.36 -0.67
SMILES: C=CO[C@@H](/C=C/C(=O)OC)c1ccc(C)cc1